Bond lengths and angles (computed, gas phase, atoms numbered as in the SMILES, hydrogens last):

CS(=O)(=O)N1CCN(S)CC1:

| bond | length (Å) |
| --- | --- |
| C1-S2 | 1.768 |
| S2=O3 | 1.426 |
| S2=O4 | 1.426 |
| S2-N5 | 1.637 |
| N5-C6 | 1.461 |
| C6-C7 | 1.517 |
| C7-N8 | 1.461 |
| N8-S9 | 1.693 |
| N8-C10 | 1.461 |
| C10-C11 | 1.517 |
| C11-N5 | 1.461 |

| angle | value (degrees) |
| --- | --- |
| C1-S2-O3 | 107.3 |
| C1-S2-O4 | 107.4 |
| C1-S2-N5 | 106.0 |
| O3-S2-O4 | 121.5 |
| O3-S2-N5 | 106.9 |
| O4-S2-N5 | 106.9 |
| S2-N5-C6 | 117.6 |
| S2-N5-C11 | 117.6 |
| C6-N5-C11 | 113.0 |
| N5-C6-C7 | 108.7 |
| C6-C7-N8 | 109.8 |
| C7-N8-S9 | 113.6 |
| C7-N8-C10 | 111.1 |
| S9-N8-C10 | 113.6 |

CS(=O)(=O)N1CCN(c2ccccc2)CC1:

| bond | length (Å) |
| --- | --- |
| C1-S2 | 1.768 |
| S2=O3 | 1.427 |
| S2=O4 | 1.426 |
| S2-N5 | 1.636 |
| N5-C6 | 1.461 |
| C6-C7 | 1.517 |
| C7-N8 | 1.453 |
| N8-C9 | 1.416 |
| C9:C10 | 1.396 |
| C10:C11 | 1.394 |
| C11:C12 | 1.386 |
| C12:C13 | 1.394 |
| C13:C14 | 1.385 |
| N8-C15 | 1.462 |
| C15-C16 | 1.515 |
| C16-N5 | 1.461 |
| C14:C9 | 1.401 |

| angle | value (degrees) |
| --- | --- |
| C1-S2-O3 | 107.4 |
| C1-S2-O4 | 107.2 |
| C1-S2-N5 | 106.1 |
| O3-S2-O4 | 121.4 |
| O3-S2-N5 | 106.9 |
| O4-S2-N5 | 106.9 |
| S2-N5-C6 | 117.6 |
| S2-N5-C16 | 117.6 |
| C6-N5-C16 | 112.8 |
| N5-C6-C7 | 108.9 |
| C6-C7-N8 | 109.9 |
| C7-N8-C9 | 116.1 |
| C7-N8-C15 | 110.6 |
| C9-N8-C15 | 114.3 |

CS(=O)(=O)N1CCNCC1:

| bond | length (Å) |
| --- | --- |
| C1-S2 | 1.769 |
| S2=O3 | 1.427 |
| S2=O4 | 1.427 |
| S2-N5 | 1.635 |
| N5-C6 | 1.465 |
| C6-C7 | 1.516 |
| C7-N8 | 1.457 |
| N8-C9 | 1.457 |
| C9-C10 | 1.516 |
| C10-N5 | 1.465 |

| angle | value (degrees) |
| --- | --- |
| C1-S2-O3 | 107.2 |
| C1-S2-O4 | 107.3 |
| C1-S2-N5 | 106.0 |
| O3-S2-O4 | 121.3 |
| O3-S2-N5 | 107.0 |
| O4-S2-N5 | 107.0 |
| S2-N5-C6 | 117.3 |
| S2-N5-C10 | 117.4 |
| C6-N5-C10 | 113.7 |
| N5-C6-C7 | 108.5 |
| C6-C7-N8 | 108.9 |
| C7-N8-C9 | 110.5 |
| N8-C9-C10 | 108.9 |
| C9-C10-N5 | 108.5 |

CSN1CCN(C(F)(F)F)CC1:

| bond | length (Å) |
| --- | --- |
| C1-S2 | 1.808 |
| S2-N3 | 1.688 |
| N3-C4 | 1.458 |
| C4-C5 | 1.516 |
| C5-N6 | 1.465 |
| N6-C7 | 1.399 |
| C7-F8 | 1.333 |
| C7-F9 | 1.333 |
| C7-F10 | 1.355 |
| N6-C11 | 1.465 |
| C11-C12 | 1.516 |
| C12-N3 | 1.458 |

| angle | value (degrees) |
| --- | --- |
| C1-S2-N3 | 105.1 |
| S2-N3-C4 | 115.4 |
| S2-N3-C12 | 115.4 |
| C4-N3-C12 | 111.5 |
| N3-C4-C5 | 109.7 |
| C4-C5-N6 | 108.8 |
| C5-N6-C7 | 113.4 |
| C5-N6-C11 | 110.7 |
| C7-N6-C11 | 113.4 |
| N6-C7-F8 | 110.9 |
| N6-C7-F9 | 110.9 |
| N6-C7-F10 | 114.2 |
| F8-C7-F9 | 108.2 |
| F8-C7-F10 | 106.2 |